Computed electron affinities of radicals (isolated molecules, 298.15 K, ±3 kJ/mol)

radical: anion; electron affinity (kJ/mol)
C[N]c1ccc(C(C)(COc2ccon2)CC(N)=O)o1: C[N-]c1ccc(C(C)(COc2ccon2)CC(N)=O)o1; 173
CNc1ccc(C(C)([CH]C(N)=O)COc2ccon2)o1: CNc1ccc(C(C)([CH-]C(N)=O)COc2ccon2)o1; 183
CNc1ccc(C(C)(COc2ccon2)CC([NH])=O)o1: CNc1ccc(C(C)(COc2ccon2)CC([NH-])=O)o1; 295
N#Cc1nccc(C([NH])=O)n1: N#Cc1nccc(C([NH-])=O)n1; 357
O=C1[CH]C(CCl)C(=O)O1: O=C1[CH-]C(CCl)C(=O)O1; 276
[CH2]C(=O)Oc1cccc(C(F)(F)F)c1: [CH2-]C(=O)Oc1cccc(C(F)(F)F)c1; 235
[CH2]C(=O)Nc1cccc(C(=O)NCC#N)c1: [CH2-]C(=O)Nc1cccc(C(=O)NCC#N)c1; 228
CC(=O)[N]c1cccc(C(=O)NCC#N)c1: CC(=O)[N-]c1cccc(C(=O)NCC#N)c1; 309
CC(=O)Nc1cccc(C(=O)[N]CC#N)c1: CC(=O)Nc1cccc(C(=O)[N-]CC#N)c1; 360
CC(=O)Nc1cccc(C(=O)N[CH]C#N)c1: CC(=O)Nc1cccc(C(=O)N[CH-]C#N)c1; 173
CS[CH]C(=O)F: CS[CH-]C(=O)F; 204
CCC=CC=CCC[O]: CCC=CC=CCC[O-]; 194
[NH]NC1CC(C#Cc2cnccc2S(N)(=O)=O)CCS1: [NH-]NC1CC(C#Cc2cnccc2S(N)(=O)=O)CCS1; 82
[NH]S(=O)(=O)c1ccncc1C#CC1CCSC(NN)C1: [NH-]S(=O)(=O)c1ccncc1C#CC1CCSC(NN)C1; 370